## Calculated bond lengths and angles (isolated molecules, atoms numbered as in the SMILES, hydrogens last)

### FC(F)/C=C\[C@@H]1CCN[C@H]1Cl

bond: length (Å)
F1-C2: 1.363
C2-F3: 1.363
C2-C4: 1.486
C4=C5: 1.334
C5-C6: 1.499
C6-C7: 1.549
C7-C8: 1.541
C8-N9: 1.466
N9-C10: 1.405
C10-Cl11: 1.861
C10-C6: 1.528

angle: value (degrees)
F1-C2-F3: 106.4
F1-C2-C4: 109.7
F3-C2-C4: 109.7
C2-C4-C5: 125.7
C4-C5-C6: 127.5
C5-C6-C7: 111.4
C5-C6-C10: 109.4
C7-C6-C10: 102.0
C6-C7-C8: 105.5
C7-C8-N9: 103.5
C8-N9-C10: 107.9
N9-C10-Cl11: 113.1
N9-C10-C6: 103.5
Cl11-C10-C6: 107.9

### CC(C)(C)COCC(F)(F)F

bond: length (Å)
C1-C2: 1.526
C2-C3: 1.526
C2-C4: 1.526
C2-C5: 1.521
C5-O6: 1.417
O6-C7: 1.393
C7-C8: 1.509
C8-F9: 1.332
C8-F10: 1.340
C8-F11: 1.332

angle: value (degrees)
C1-C2-C3: 109.9
C1-C2-C4: 110.1
C1-C2-C5: 109.7
C3-C2-C4: 109.9
C3-C2-C5: 107.5
C4-C2-C5: 109.7
C2-C5-O6: 109.7
C5-O6-C7: 111.8
O6-C7-C8: 108.2
C7-C8-F9: 112.1
C7-C8-F10: 109.5
C7-C8-F11: 112.1
F9-C8-F10: 107.7
F9-C8-F11: 107.7

### OB(O)BCOC(F)(F)F

bond: length (Å)
O1-B2: 1.362
B2-O3: 1.369
B2-B4: 1.702
B4-C5: 1.561
C5-O6: 1.450
O6-C7: 1.330
C7-F8: 1.319
C7-F9: 1.347
C7-F10: 1.341

angle: value (degrees)
O1-B2-O3: 117.1
O1-B2-B4: 118.2
O3-B2-B4: 124.7
B2-B4-C5: 119.8
B4-C5-O6: 116.0
C5-O6-C7: 113.7
O6-C7-F8: 109.1
O6-C7-F9: 112.8
O6-C7-F10: 112.8
F8-C7-F9: 108.2
F8-C7-F10: 108.1
F9-C7-F10: 105.7

### NC(=O)N1CC[C@@H](C(=O)O)CC1=O

bond: length (Å)
N1-C2: 1.343
C2=O3: 1.214
C2-N4: 1.433
N4-C5: 1.474
C5-C6: 1.510
C6-C7: 1.525
C7-C8: 1.507
C8=O9: 1.202
C8-O10: 1.348
C7-C11: 1.515
C11-C12: 1.514
C12=O13: 1.222
C12-N4: 1.379

angle: value (degrees)
N1-C2-O3: 124.4
N1-C2-N4: 116.7
O3-C2-N4: 118.9
C2-N4-C5: 112.5
C2-N4-C12: 124.2
C5-N4-C12: 122.9
N4-C5-C6: 112.7
C5-C6-C7: 109.4
C6-C7-C8: 110.0
C6-C7-C11: 107.8
C8-C7-C11: 111.1
C7-C8-O9: 125.6
C7-C8-O10: 111.4
O9-C8-O10: 122.9

### CC(=O)OC/C=C\Br

bond: length (Å)
C1-C2: 1.498
C2=O3: 1.204
C2-O4: 1.347
O4-C5: 1.440
C5-C6: 1.491
C6=C7: 1.329
C7-Br8: 1.887

angle: value (degrees)
C1-C2-O3: 125.6
C1-C2-O4: 110.9
O3-C2-O4: 123.5
C2-O4-C5: 115.4
O4-C5-C6: 111.0
C5-C6-C7: 126.2
C6-C7-Br8: 124.5

### CC(=O)[C@@H]1C[C@@H](F)OC1=O

bond: length (Å)
C1-C2: 1.499
C2=O3: 1.208
C2-C4: 1.529
C4-C5: 1.517
C5-C6: 1.514
C6-F7: 1.374
C6-O8: 1.403
O8-C9: 1.366
C9=O10: 1.191
C9-C4: 1.527

angle: value (degrees)
C1-C2-O3: 123.4
C1-C2-C4: 116.1
O3-C2-C4: 120.4
C2-C4-C5: 114.9
C2-C4-C9: 110.5
C5-C4-C9: 103.0
C4-C5-C6: 102.5
C5-C6-F7: 109.9
C5-C6-O8: 106.6
F7-C6-O8: 107.9
C6-O8-C9: 110.5
O8-C9-O10: 122.2
O8-C9-C4: 109.0
O10-C9-C4: 128.8